**Tautomers, computed (gas phase, 298.15 K, ±2 kJ/mol)**

tautomer A: tautomer B | ΔH (A to B) (kJ/mol) | ΔG (A to B) (kJ/mol)
CSc1ncc(NC(C)=O)cn1: CSc1ncc(N=C(C)O)cn1 | 44.2 | 46.2
CSc1ncc(NC(C)=O)cn1: C=C(O)Nc1cnc(SC)nc1 | 100.7 | 103.3
COc1ccc2ccc(C(C)=O)nc2c1: C=C(O)c1ccc2ccc(OC)cc2n1 | 32.0 | 35.4
CNC1C(Cl)SSC1C=O: CNC1C(=CO)SSC1Cl | 10.8 | 13.8
CC(C)(C)COC(=O)NCC=O: CC(C)(C)COC(O)=NCC=O | 85.0 | 89.8
CC(C)(C)COC(=O)NCC=O: CC(C)(C)COC(=O)NC=CO | 18.3 | 23.8
CC(C)(C)COC(=O)NCC=O: CC(C)(C)COC(O)=NC=CO | 87.1 | 90.1
C=CC(OC(=O)CC(=C)C)c1ccc(F)cc1: C=CC(OC(O)=CC(=C)C)c1ccc(F)cc1 | 94.7 | 95.3
C#CCC(=O)N(C)CSC: C#CC=C(O)N(C)CSC | 56.9 | 58.6
C=CCNC=C[N+](=O)[O-]: C=CCN=CC[N+](=O)[O-] | 26.3 | 22.1
C=CCNC=C[N+](=O)[O-]: C=CCN=CC=[N+]([O-])O | 41.1 | 42.7
C=CCNC=C[N+](=O)[O-]: C=CCNC=C=[N+]([O-])O | 185.9 | 179.3
C=CCOC(=O)C(O)C(F)(F)F: C=CCOC(O)=C(O)C(F)(F)F | 111.5 | 108.9
C=CCOC(=O)C(O)C(F)(F)F: C=CCOC(O)C(=O)C(F)(F)F | 87.8 | 85.9
Cc1ccc(C(=O)Cc2ccc(F)cc2)cc1: Cc1ccc(C(O)=Cc2ccc(F)cc2)cc1 | 32.3 | 32.7
Cc1ccc(C(=O)Cc2ccc(F)cc2)cc1: C=C1C=CC(C(O)=Cc2ccc(F)cc2)C=C1 | 154.2 | 156.3
Cc1ccc(C(=O)Cc2ccc(F)cc2)cc1: C=C1C=CC(C(=O)Cc2ccc(F)cc2)C=C1 | 125.7 | 128.4
Cc1ccc(C(=O)Cc2ccc(F)cc2)cc1: C=c1ccc(=C(O)Cc2ccc(F)cc2)cc1 | 122.5 | 125.8
NC(=O)c1cncs1: N=C(O)c1cncs1 | 48.6 | 50.4
CC(=O)NCC=NCC(=O)O: C=C(O)NCC=NCC(=O)O | 104.9 | 108.9
CC(=O)NCC=NCC(=O)O: CC(O)=NCC=NC=C(O)O | 123.5 | 126.8
CC(=O)NCC=NCC(=O)O: C=C(O)NCC=NC=C(O)O | 172.0 | 179.1
CC(=O)NCC=NCC(=O)O: CC(=O)NCC=NC=C(O)O | 66.4 | 66.5
CC(=O)NCSCN(C)C: C=C(O)NCSCN(C)C | 107.9 | 114.9
CC(=O)NCSCN(C)C: CC(O)=NCSCN(C)C | 60.2 | 60.9